Bond dissociation enthalpies (computed, gas phase, 298.15 K, ±0.02 eV):

CC(C)n1cncn1:

bond	radicals formed	bond dissociation enthalpy (eV)
C-C	methyl radical, [CH3] + C[CH]n1cncn1	3.671
C-N	isopropyl radical, C[CH]C + C1=NC=N[N]1	4.218
C-H	[CH2]C(C)n1cncn1 + hydrogen atom, [H]	4.486
C-H	C[C](C)n1cncn1 + hydrogen atom, [H]	4.031
C-H	CC(C)n1[c]ncn1 + hydrogen atom, [H]	5.134
C-H	CC(C)n1cn[c]n1 + hydrogen atom, [H]	5.129

CC(C)n1ncnn1:

bond	radicals formed	bond dissociation enthalpy (eV)
C-C	methyl radical, [CH3] + C[CH]n1ncnn1	3.675
C-N	isopropyl radical, C[CH]C + C1=N[N]N=N1	4.491
C-H	[CH2]C(C)n1ncnn1 + hydrogen atom, [H]	4.497
C-H	C[C](C)n1ncnn1 + hydrogen atom, [H]	4.001
C-H	CC(C)n1n[c]nn1 + hydrogen atom, [H]	5.245